Computed isomers (isolated molecules, 298.15 K, ±0.9 kJ/mol)

**C9H13NO**

isomer: enthalpy above the lowest of these (kJ/mol)
C#CC[C@@H]1CC[C@H](C(N)=O)C1: 0.0
C#CC[C@@H]1CC[C@@H](C(N)=O)C1: 0.1

**C9H15NO**

C=C(C)/C=C\N(C)CC(C)=O: 25.0
C=C(C)/C=C/N(C)CC(C)=O: 0.0

**C9H16N2O2S**

C1C[C@@H]2NCOC[C@@]23OCC[C@@H]3SN1: 27.5
C1C[C@@H]2NCOC[C@]23OCC[C@H]3SN1: 47.9
C1C[C@@H]2NCOC[C@]23OCC[C@@H]3SN1: 0.0
C1C[C@@H]2NCOC[C@@]23OCC[C@H]3SN1: 10.4